Conformers, calculated (isolated molecules, atoms numbered as in the SMILES, hydrogens last, ±0.1 kcal/mol):

Cc1ccc(O)c(S(N)(=O)=O)c1[C@H](CCN)COC(C)(C)C:

| conformer | shape | relative energy (kcal/mol) |
| --- | --- | --- |
| 1 | C4-C5-O6-H28 -179°; C5-C7-S8-N9 -119°; C7-S8-N9-H29 -98°; C7-C12-C13-C14 -99°; C12-C13-C14-C15 163°; hydrogen bond O6-H···O11 1.68 Å; hydrogen bond N9-H···N16 1.97 Å | 0.00 |
| 2 | C4-C5-O6-H28 175°; C5-C7-S8-N9 119°; C7-S8-N9-H29 -136°; C7-C12-C13-C14 -125°; C12-C13-C14-C15 58°; hydrogen bond O6-H···O10 1.70 Å; hydrogen bond N9-H···O18 2.08 Å | 5.16 |
| 3 | C4-C5-O6-H28 180°; C5-C7-S8-N9 -119°; C7-S8-N9-H29 63°; C7-C12-C13-C14 -104°; C12-C13-C14-C15 166°; hydrogen bond O6-H···O10 1.67 Å | 8.21 |
| 4 | C4-C5-O6-H28 -178°; C5-C7-S8-N9 132°; C7-S8-N9-H29 -124°; C7-C12-C13-C14 -95°; C12-C13-C14-C15 163°; hydrogen bond O6-H···O11 1.67 Å; hydrogen bond N9-H···N16 2.17 Å | 8.99 |
| 5 | C4-C5-O6-H28 175°; C5-C7-S8-N9 3°; C7-S8-N9-H29 -126°; C7-C12-C13-C14 -116°; C12-C13-C14-C15 63° | 11.56 |

Cc1ccc(O)cc1N(C)CO:

| conformer | shape | relative energy (kcal/mol) |
| --- | --- | --- |
| 1 | C4-C5-O6-H18 0°; C7-C8-N9-C10 24°; C8-N9-C11-O12 70°; N9-C11-O12-H25 -66° | 0.00 |
| 2 | C4-C5-O6-H18 -179°; C7-C8-N9-C10 -25°; C8-N9-C11-O12 -70°; N9-C11-O12-H25 68° | 0.17 |
| 3 | C4-C5-O6-H18 1°; C7-C8-N9-C10 105°; C8-N9-C11-O12 -160°; N9-C11-O12-H25 54° | 1.54 |
| 4 | C4-C5-O6-H18 -179°; C7-C8-N9-C10 -104°; C8-N9-C11-O12 160°; N9-C11-O12-H25 -53° | 1.87 |
| 5 | C4-C5-O6-H18 0°; C7-C8-N9-C10 -110°; C8-N9-C11-O12 -80°; N9-C11-O12-H25 -158° | 2.33 |

Cc1ccc(OC(C)(C)C)c2ccsc12:

| conformer | shape | relative energy (kcal/mol) |
| --- | --- | --- |
| 1 | C4-C5-O6-C7 82°; C5-O6-C7-C8 171° | 0.00 |
| 2 | C4-C5-O6-C7 -8°; C5-O6-C7-C8 -175° | 1.11 |

Cc1ccc(O[C@H](C)Cl)c(C(=O)O[C@]2([C@H](C)/C=N\O)CCCN2)c1:

| conformer | shape | relative energy (kcal/mol) |
| --- | --- | --- |
| 1 | C4-C5-O6-C7 -98°; C5-O6-C7-C8 -161°; C5-C10-C11-O12 -42°; C10-C11-O13-C14 -179°; C11-O13-C14-C15 68° | 0.00 |
| 2 | C4-C5-O6-C7 -105°; C5-O6-C7-C8 -175°; C5-C10-C11-O12 175°; C10-C11-O13-C14 -179°; C11-O13-C14-C15 68° | 0.62 |
| 3 | C4-C5-O6-C7 -98°; C5-O6-C7-C8 -163°; C5-C10-C11-O12 -25°; C10-C11-O13-C14 176°; C11-O13-C14-C15 -175° | 2.25 |
| 4 | C4-C5-O6-C7 45°; C5-O6-C7-C8 -180°; C5-C10-C11-O12 30°; C10-C11-O13-C14 -172°; C11-O13-C14-C15 -75°; hydrogen bond N23-H···O12 2.19 Å | 3.28 |
| 5 | C4-C5-O6-C7 -96°; C5-O6-C7-C8 -162°; C5-C10-C11-O12 -30°; C10-C11-O13-C14 179°; C11-O13-C14-C15 179°; hydrogen bond N23-H···O12 2.28 Å | 3.89 |

Cc1ccc(O[C@H](C)Cl)c(C(=O)O[C@]2([C@@H](C)/C=N/O)CCCN2)c1:

| conformer | shape | relative energy (kcal/mol) |
| --- | --- | --- |
| 1 | C4-C5-O6-C7 -117°; C5-O6-C7-C8 -171°; C5-C10-C11-O12 23°; C10-C11-O13-C14 172°; C11-O13-C14-C15 -65°; hydrogen bond N23-H···O12 2.22 Å | 0.00 |
| 2 | C4-C5-O6-C7 -112°; C5-O6-C7-C8 -164°; C5-C10-C11-O12 10°; C10-C11-O13-C14 174°; C11-O13-C14-C15 -83°; hydrogen bond N23-H···O12 2.10 Å | 2.35 |
| 3 | C4-C5-O6-C7 -9°; C5-O6-C7-C8 -163°; C5-C10-C11-O12 18°; C10-C11-O13-C14 -178°; C11-O13-C14-C15 -72°; hydrogen bond N23-H···O12 2.17 Å | 4.71 |
| 4 | C4-C5-O6-C7 -8°; C5-O6-C7-C8 -161°; C5-C10-C11-O12 -107°; C10-C11-O13-C14 -173°; C11-O13-C14-C15 -94°; hydrogen bond N23-H···O12 2.13 Å | 5.10 |
| 5 | C4-C5-O6-C7 -5°; C5-O6-C7-C8 -163°; C5-C10-C11-O12 -164°; C10-C11-O13-C14 164°; C11-O13-C14-C15 176° | 5.59 |

Cc1ccc(O[C@H]2COc3ncsc3C2)c(CCO)c1:

| conformer | shape | relative energy (kcal/mol) |
| --- | --- | --- |
| 1 | C4-C5-O6-C7 -26°; C5-O6-C7-C8 178°; C5-C16-C17-C18 -84°; C16-C17-C18-O19 173°; C17-C18-O19-H36 -88° | 0.00 |
| 2 | C4-C5-O6-C7 48°; C5-O6-C7-C8 60°; C5-C16-C17-C18 -76°; C16-C17-C18-O19 -61°; C17-C18-O19-H36 60° | 1.21 |
| 3 | C4-C5-O6-C7 -55°; C5-O6-C7-C8 177°; C5-C16-C17-C18 85°; C16-C17-C18-O19 -56°; C17-C18-O19-H36 -37° | 1.35 |